Enthalpies of isomers of C11H18OS (calculated, gas phase, 298.15 K, ±0.01 eV):

| isomer | ΔH relative to the lowest isomer listed (eV) |
| --- | --- |
| C1CC[C@]23CCCS[C@@H]2CO[C@@H]3C1 | 0.058 |
| C1CC[C@]23CCCS[C@H]2CO[C@H]3C1 | 0.112 |
| C1CC[C@]23CCCS[C@H]2CO[C@@H]3C1 | 0.000 |
| C1CC[C@]23CCCS[C@@H]2CO[C@H]3C1 | 0.981 |